## Enthalpies of homolysis, computed (gas phase, 298.15 K, some bonds left out, ±0.6 kcal/mol)

### O=[N+]([O-])c1cnc(S(=O)(=O)NC(F)(F)F)c(F)n1

bond	radicals formed	enthalpy of homolysis (kcal/mol)
C-F	O=[N+]([O-])c1cnc(S(=O)(=O)N[C](F)F)c(F)n1 + fluorine atom, [F]	125.8
C-F	O=[N+]([O-])c1cnc(S(=O)(=O)NC(F)(F)F)[c]n1 + fluorine atom, [F]	123.6
N-H	O=[N+]([O-])c1cnc(S(=O)(=O)[N]C(F)(F)F)c(F)n1 + hydrogen atom, [H]	113.4
C-H	O=[N+]([O-])c1[c]nc(S(=O)(=O)NC(F)(F)F)c(F)n1 + hydrogen atom, [H]	113.2
C-N	[NH]S(=O)(=O)c1ncc([N+](=O)[O-])nc1F + F[C](F)F	97.6
N-S	O=[N+]([O-])c1cnc([S](=O)=O)c(F)n1 + [NH]C(F)(F)F	75.0
C-S	O=[N+]([O-])c1cn[c]c(F)n1 + O=[S](=O)NC(F)(F)F	74.8

### NCc1csc(C(N)=O)n1

bond	radicals formed	enthalpy of homolysis (kcal/mol)
C-H	NCc1[c]sc(C(N)=O)n1 + hydrogen atom, [H]	118.5
N-H	[NH]C(=O)c1nc(CN)cs1 + hydrogen atom, [H]	116.2
C-N	NCc1csc([C]=O)n1 + amino radical, [NH2]	103.5
C-C	NCc1cs[c]n1 + N[C]=O	102.5
N-H	[NH]Cc1csc(C(N)=O)n1 + hydrogen atom, [H]	100.9
C-C	[CH2]N + NC(=O)c1n[c]cs1	99.3
C-H	N[CH]c1csc(C(N)=O)n1 + hydrogen atom, [H]	80.9
C-N	amino radical, [NH2] + [CH2]c1csc(C(N)=O)n1	74.7

### CC(=O)CC(N)(C#N)CB(O)O

bond	radicals formed	enthalpy of homolysis (kcal/mol)
B-O	CC(=O)CC(N)(C#N)C[B]O + hydroxyl radical, [OH]	150.8
O-H	CC(=O)CC(N)(C#N)CB([O])O + hydrogen atom, [H]	115.8
C-C	CC(=O)C[C](N)CB(O)O + [C]#N	110.7
C-B	[CH2]C(N)(C#N)CC(C)=O + O[B]O	107.6
N-H	CC(=O)CC([NH])(C#N)CB(O)O + hydrogen atom, [H]	103.5
C-H	CC(=O)CC(N)(C#N)[CH]B(O)O + hydrogen atom, [H]	97.8
C-H	[CH2]C(=O)CC(N)(C#N)CB(O)O + hydrogen atom, [H]	94.5
C-H	CC(=O)[CH]C(N)(C#N)CB(O)O + hydrogen atom, [H]	94.2
C-C	methyl radical, [CH3] + N#CC(N)(C[C]=O)CB(O)O	86.1
C-C	acetyl radical, C[C]=O + [CH2]C(N)(C#N)CB(O)O	85.2
C-N	CC(=O)C[C](C#N)CB(O)O + amino radical, [NH2]	76.8
C-C	CC(=O)C[C](N)C#N + [CH2]B(O)O	71.1
C-C	[CH2]C(C)=O + N#C[C](N)CB(O)O	69.1

### C=CC=CCO

bond	radicals formed	enthalpy of homolysis (kcal/mol)
C-C	vinyl radical, [CH]=C + [CH]=CCO	116.2
C-H	[CH]=CC=CCO + hydrogen atom, [H]	111.8
C-H	C=CC=[C]CO + hydrogen atom, [H]	110.3
O-H	C=CC=CC[O] + hydrogen atom, [H]	105.8
C-H	C=C[C]=CCO + hydrogen atom, [H]	102.2
C-H	C=[C]C=CCO + hydrogen atom, [H]	101.6
C-C	[CH]=CC=C + [CH2]O	98.5
C-H	C=CC=C[CH]O + hydrogen atom, [H]	75.2
C-O	[CH2]C=CC=C + hydroxyl radical, [OH]	74.0

### O=C(CO)Nc1cccc(CO)c1

bond	radicals formed	enthalpy of homolysis (kcal/mol)
C-H	O=C(CO)Nc1[c]c(CO)ccc1 + hydrogen atom, [H]	113.7
C-H	O=C(CO)Nc1[c]ccc(CO)c1 + hydrogen atom, [H]	113.5
C-H	O=C(CO)Nc1cc[c]c(CO)c1 + hydrogen atom, [H]	113.5
C-H	O=C(CO)Nc1c[c]cc(CO)c1 + hydrogen atom, [H]	112.8
C-N	[NH]C(=O)CO + OCc1c[c]ccc1	111.1
O-H	[O]CC(=O)Nc1cccc(CO)c1 + hydrogen atom, [H]	105.1
O-H	[O]Cc1cccc(NC(=O)CO)c1 + hydrogen atom, [H]	104.9
C-C	O=C(CO)Nc1c[c]ccc1 + [CH2]O	99.4
N-H	O=C(CO)[N]c1cccc(CO)c1 + hydrogen atom, [H]	96.0
C-O	[CH2]C(=O)Nc1cccc(CO)c1 + hydroxyl radical, [OH]	91.4
C-N	O=[C]CO + [NH]c1cccc(CO)c1	85.8
C-C	O=[C]Nc1cccc(CO)c1 + [CH2]O	85.5
C-H	O=C([CH]O)Nc1cccc(CO)c1 + hydrogen atom, [H]	84.2
C-H	O=C(CO)Nc1cccc([CH]O)c1 + hydrogen atom, [H]	83.2
C-O	[CH2]c1cccc(NC(=O)CO)c1 + hydroxyl radical, [OH]	81.7

### CC(=O)c1ccc2c(O)c[nH]c2c1

bond	radicals formed	enthalpy of homolysis (kcal/mol)
C-H	CC(=O)c1ccc2c(O)[c][nH]c2c1 + hydrogen atom, [H]	113.0
C-H	CC(=O)c1[c]c2[nH]cc(O)c2cc1 + hydrogen atom, [H]	113.0
C-O	CC(=O)c1ccc2[c]c[nH]c2c1 + hydroxyl radical, [OH]	112.8
C-H	CC(=O)c1c[c]c2c(O)c[nH]c2c1 + hydrogen atom, [H]	112.8
C-H	CC(=O)c1[c]cc2c(O)c[nH]c2c1 + hydrogen atom, [H]	112.4
C-C	acetyl radical, C[C]=O + Oc1c[nH]c2c[c]ccc12	99.4
C-H	[CH2]C(=O)c1ccc2c(O)c[nH]c2c1 + hydrogen atom, [H]	96.8
N-H	CC(=O)c1ccc2c(c1)[N]C=C2O + hydrogen atom, [H]	84.5
C-C	methyl radical, [CH3] + O=[C]c1ccc2c(O)c[nH]c2c1	84.5
O-H	CC(=O)c1ccc2c([O])c[nH]c2c1 + hydrogen atom, [H]	75.7

### NCc1cccc(C(=O)NC[N+](=O)[O-])c1

bond	radicals formed	enthalpy of homolysis (kcal/mol)
C-H	NCc1c[c]cc(C(=O)NC[N+](=O)[O-])c1 + hydrogen atom, [H]	113.0
C-H	NCc1[c]ccc(C(=O)NC[N+](=O)[O-])c1 + hydrogen atom, [H]	112.8
C-H	NCc1[c]c(C(=O)NC[N+](=O)[O-])ccc1 + hydrogen atom, [H]	111.6
C-H	NCc1cc[c]c(C(=O)NC[N+](=O)[O-])c1 + hydrogen atom, [H]	111.6
N-H	NCc1cccc(C(=O)[N]C[N+](=O)[O-])c1 + hydrogen atom, [H]	110.0
C-C	NCc1c[c]ccc1 + O=[C]NC[N+](=O)[O-]	104.7
N-H	[NH]Cc1cccc(C(=O)NC[N+](=O)[O-])c1 + hydrogen atom, [H]	100.0
C-C	[CH2]N + O=C(NC[N+](=O)[O-])c1c[c]ccc1	96.5
C-N	NCc1cccc([C]=O)c1 + [NH]C[N+](=O)[O-]	96.1
C-N	[NH]C(=O)c1cccc(CN)c1 + [CH2][N+](=O)[O-]	96.0
C-H	NCc1cccc(C(=O)N[CH][N+](=O)[O-])c1 + hydrogen atom, [H]	87.3
C-H	N[CH]c1cccc(C(=O)NC[N+](=O)[O-])c1 + hydrogen atom, [H]	80.3
C-N	amino radical, [NH2] + [CH2]c1cccc(C(=O)NC[N+](=O)[O-])c1	74.2
C-N	[CH2]NC(=O)c1cccc(CN)c1 + O=[N+][O-]	55.2